Computed deprotonation enthalpies (isolated molecules, 298.15 K, machine-learned potential, ±0.5 kcal/mol):

**CCS(=O)(=O)NCOC**

ion formed: atom; deprotonation enthalpy (kcal/mol)
CCS(=O)(=O)[N-]COC: N; 343.3
C[CH-]S(=O)(=O)NCOC: C; 368.0

**O=C(CO)CC1CC1**

O=C([CH-]C1CC1)CO: C; 356.1
O=C([CH-]O)CC1CC1: C; 359.9
O=C(C[O-])CC1CC1: O; 367.7

**O=P(O)(O)OCCCl**

O=P([O-])(O)OCCCl: O; 322.7